# Electron affinities of radicals, computed (isolated molecules, 298.15 K, ±0.5 kcal/mol)

radical: anion; electron affinity (kcal/mol)
[O]C(=O)c1cccnc1: O=C([O-])c1cccnc1; 88.7
C[CH]S(=O)(=O)NCCO: C[CH-]S(=O)(=O)NCCO; 50.3
CCS(=O)(=O)[N]CCO: CCS(=O)(=O)[N-]CCO; 73.4
[C]#CC(C)CC#N: [C-]#CC(C)CC#N; 77.7
C#CC(C)[CH]C#N: C#CC(C)[CH-]C#N; 38.4
CSc1nc(C[NH])co1: CSc1nc(C[NH-])co1; 24.8
[CH2]C(=O)OCCCC#N: [CH2-]C(=O)OCCCC#N; 51.1
CC(=O)OCC[CH]C#N: CC(=O)OCC[CH-]C#N; 38.1
C1=N[N]C2=C1CCN2: c1n[n-]c2c1CCN2; 47.9
c1n[nH]c2c1CC[N]2: c1n[nH]c2c1CC[N-]2; 29.3
[CH2]C(=O)C1CCC(C)C1: [CH2-]C(=O)C1CCC(C)C1; 44.2
CC(=O)[C]1CCC(C)C1: CC(=O)[C-]1CCC(C)C1; 32.5